## Computed bonds broken and formed (isolated molecules, 298.15 K, bond dissociation enthalpies in kcal/mol, ±0.5 kcal/mol)

COOC=CCC(C)C + hydrogen chloride, Cl -> COOC=CCCl + propane, CCC; broken C-C in COOC=CCC(C)C 72.5, Cl-H in hydrogen chloride, Cl 103.0; formed C-Cl in COOC=CCCl 69.3, C-H in propane, CCC 98.4; ΔH 175.5 - 167.7 = 7.8 kcal/mol

CSC1C=C1 + hydrogen sulfide, S -> methanethiol, CS + SC1C=C1; broken C-S in CSC1C=C1 70.3, S-H in hydrogen sulfide, S 90.9; formed C-S in methanethiol, CS 74.4, S-H in SC1C=C1 83.9; ΔH 161.2 - 158.3 = 2.9 kcal/mol